Computed conformers of CC(=O)c1cncc(C(N)=O)c1 (isolated molecules, atoms numbered as in the SMILES, hydrogens last, machine-learned potential, ±0.1 kcal/mol):

conformer: shape | relative energy (kcal/mol)
- 1: C1-C2-C4-C5 2°; C7-C8-C9-N10 167°; C8-C9-N10-H18 -17° | 0.00
- 2: C1-C2-C4-C5 -178°; C7-C8-C9-N10 -17°; C8-C9-N10-H18 -173° | 0.09
- 3: C1-C2-C4-C5 -3°; C7-C8-C9-N10 -21°; C8-C9-N10-H18 -173° | 0.67
- 4: C1-C2-C4-C5 176°; C7-C8-C9-N10 160°; C8-C9-N10-H18 -24° | 1.52